Computed reaction enthalpies from bond strengths (isolated molecules, 298.15 K, bond dissociation enthalpies in kJ/mol, ±2 kJ/mol)

CC(C)(C)c1csc(O)n1 + [H][H] (hydrogen) -> Oc1nccs1 + CC(C)C (isobutane): ΔH -13 kJ/mol
  broken: C-C in CC(C)(C)c1csc(O)n1 437, H-H in [H][H] (hydrogen) 435
  formed: C-H in Oc1nccs1 480, C-H in CC(C)C (isobutane) 405

CC(C)(C)c1nc(Br)cs1 + ClCl (chlorine) -> CC(C)(C)c1nc(Br)c(Cl)s1 + Cl (hydrogen chloride): ΔH -100 kJ/mol
  broken: C-H in CC(C)(C)c1nc(Br)cs1 501, Cl-Cl in ClCl (chlorine) 242
  formed: C-Cl in CC(C)(C)c1nc(Br)c(Cl)s1 412, H-Cl in Cl (hydrogen chloride) 431